## Bond dissociation enthalpy by substituent (calculated, isolated molecules, 298.15 K, machine-learned potential, ±2 kJ/mol)

substituent	molecule	product	bond dissociation enthalpy (kJ/mol)
cyano	N#Cc1ccccc1C1CC1	N#Cc1c[c]ccc1C1CC1 + [H]	475
ethynyl	C#Cc1ccccc1C1CC1	C#Cc1c[c]ccc1C1CC1 + [H]	473
methylthio	CSc1ccccc1C1CC1	CSc1c[c]ccc1C1CC1 + [H]	473
hydroxy	Oc1ccccc1C1CC1	Oc1c[c]ccc1C1CC1 + [H]	472
formyl	O=Cc1ccccc1C1CC1	O=Cc1c[c]ccc1C1CC1 + [H]	473
methoxycarbonyl	COC(=O)c1ccccc1C1CC1	COC(=O)c1c[c]ccc1C1CC1 + [H]	473
methyl	Cc1ccccc1C1CC1	Cc1c[c]ccc1C1CC1 + [H]	471
phenyl	c1ccc(-c2ccccc2C2CC2)cc1	[c]1ccc(C2CC2)c(-c2ccccc2)c1 + [H]	472

substituent	molecule	product	bond dissociation enthalpy (kJ/mol)
4-nitrophenyl	O=C(O)C(Cc1ccc([N+](=O)[O-])cc1)C(F)F	[O]C(=O)C(Cc1ccc([N+](=O)[O-])cc1)C(F)F + [H]	468
phenoxy	O=C(O)C(COc1ccccc1)C(F)F	[O]C(=O)C(COc1ccccc1)C(F)F + [H]	466
acetamido	CC(=O)NCC(C(=O)O)C(F)F	CC(=O)NCC(C([O])=O)C(F)F + [H]	470
4-chlorophenyl	O=C(O)C(Cc1ccc(Cl)cc1)C(F)F	[O]C(=O)C(Cc1ccc(Cl)cc1)C(F)F + [H]	466
acetyl	CC(=O)CC(C(=O)O)C(F)F	CC(=O)CC(C([O])=O)C(F)F + [H]	467
H	CC(C(=O)O)C(F)F	CC(C([O])=O)C(F)F + [H]	464
methoxycarbonyl	COC(=O)CC(C(=O)O)C(F)F	COC(=O)CC(C([O])=O)C(F)F + [H]	467
trimethylsilyl	C[Si](C)(C)CC(C(=O)O)C(F)F	C[Si](C)(C)CC(C([O])=O)C(F)F + [H]	463

substituent	molecule	product	bond dissociation enthalpy (kJ/mol)
amino	NCC(=O)CC(N)=O	NC[C]=O + [CH2]C(N)=O	339
methylsulfinyl	CS(=O)C(=O)CC(=O)CN	[CH2]C(=O)S(C)=O + NC[C]=O	331
H	NCC(=O)CC=O	NC[C]=O + [CH2]C=O	313
cyclobutyl	NCC(=O)CC(=O)C1CCC1	NC[C]=O + [CH2]C(=O)C1CCC1	324
silyl	NCC(=O)CC(=O)[SiH3]	NC[C]=O + [CH2]C(=O)[SiH3]	319
4-aminophenyl	NCC(=O)CC(=O)c1ccc(N)cc1	NC[C]=O + [CH2]C(=O)c1ccc(N)cc1	325